# Vibrations of C/N=C(\CC#N)CC(C)=O, C7H10N2O, calculated (isolated molecules, harmonic)

Harmonic vibrations (cm^-1): 40, 61, 72, 108, 128, 142, 167, 252, 281, 331, 350, 369, 464, 481, 538, 566, 636, 800, 830, 854, 928, 974, 997, 1014, 1073, 1099, 1149, 1192, 1216, 1241, 1277, 1316, 1361, 1401, 1433, 1446, 1449, 1474, 1486, 1494, 1523, 1723, 1771, 2299, 3015, 3043, 3049, 3062, 3080, 3105, 3113, 3117, 3142, 3167
Zero-point energy: 4.383 eV
Entropy at 298.15 K (vibrations below 60 cm^-1 counted as 60): 444.2 J/(mol K)
Rotational constants (GHz): 1.796, 1.025, 0.767